Vibrations, computed (isolated molecules, harmonic)

Nc1ccc2ccc([N+](=O)[O-])nc2c1, C9H7N3O2

Vibrational wavenumbers, cm⁻¹: 18, 90, 121, 168, 257, 289, 308, 328, 339, 423, 426, 466, 477, 546, 549, 584, 619, 632, 664, 751, 756, 789, 790, 822, 852, 862, 880, 968, 972, 976, 993, 1106, 1122, 1165, 1176, 1226, 1260, 1294, 1331, 1377, 1401, 1419, 1479, 1504, 1548, 1606, 1626, 1651, 1662, 1683, 3175, 3189, 3193, 3196, 3255, 3580, 3688
Zero-point energy: 405 kJ/mol
Entropy at 298.15 K (vibrations below 60 cm^-1 counted as 60): 428.0 J/(mol K)
Rotational constants (GHz): 1.807, 0.409, 0.334

O=C(O)c1ccc2ccc(Br)nc2c1, C10H6BrNO2

Vibrational wavenumbers, cm⁻¹: 48, 83, 99, 114, 217, 234, 263, 269, 347, 404, 406, 478, 515, 537, 594, 606, 606, 635, 662, 728, 772, 786, 790, 824, 870, 935, 941, 965, 990, 1000, 1092, 1114, 1151, 1158, 1200, 1226, 1276, 1304, 1363, 1398, 1416, 1454, 1470, 1543, 1601, 1635, 1669, 1799, 3187, 3188, 3218, 3228, 3229, 3781
Zero-point energy: 367 kJ/mol
Entropy at 298.15 K (vibrations below 60 cm^-1 counted as 60): 447.1 J/(mol K)
Rotational constants (GHz): 1.361, 0.223, 0.191

O=C(O)c1ccc2ccc(C(=O)O)nc2c1, C11H7NO4

Vibrational wavenumbers, cm⁻¹: 49, 64, 98, 108, 117, 201, 241, 254, 305, 355, 366, 408, 481, 497, 517, 546, 593, 595, 616, 638, 647, 715, 734, 762, 772, 777, 792, 812, 850, 887, 938, 970, 971, 999, 1010, 1097, 1127, 1151, 1158, 1200, 1223, 1267, 1292, 1321, 1368, 1396, 1416, 1426, 1464, 1490, 1554, 1611, 1643, 1670, 1801, 1835, 3188, 3190, 3218, 3225, 3229, 3622, 3780
Zero-point energy: 435 kJ/mol
Entropy at 298.15 K (vibrations below 60 cm^-1 counted as 60): 465.6 J/(mol K)
Rotational constants (GHz): 1.287, 0.279, 0.229

O=C(O)c1ccc2ccc(C(F)(F)F)cc2n1, C11H6F3NO2

Vibrational wavenumbers, cm⁻¹: 21, 61, 92, 100, 109, 192, 202, 248, 265, 341, 350, 364, 420, 433, 489, 526, 538, 583, 595, 596, 621, 640, 692, 731, 738, 765, 778, 792, 806, 840, 883, 929, 953, 972, 986, 1010, 1081, 1128, 1153, 1167, 1183, 1204, 1230, 1267, 1282, 1318, 1348, 1380, 1416, 1428, 1473, 1492, 1554, 1617, 1644, 1684, 1835, 3189, 3191, 3209, 3224, 3230, 3626
Zero-point energy: 408 kJ/mol
Entropy at 298.15 K (vibrations below 60 cm^-1 counted as 60): 480.4 J/(mol K)
Rotational constants (GHz): 1.132, 0.229, 0.197

O=C(O)c1ccc2ccc(CO)nc2c1, C11H9NO3

Vibrational wavenumbers, cm⁻¹: 48, 68, 90, 122, 124, 205, 234, 277, 326, 361, 398, 425, 444, 491, 509, 532, 557, 600, 610, 638, 658, 702, 771, 782, 790, 799, 822, 870, 939, 968, 991, 997, 1000, 1033, 1098, 1112, 1142, 1157, 1197, 1222, 1231, 1265, 1278, 1303, 1342, 1380, 1400, 1420, 1458, 1478, 1493, 1512, 1556, 1614, 1656, 1670, 1798, 3006, 3032, 3181, 3185, 3198, 3218, 3226, 3691, 3783
Zero-point energy: 481 kJ/mol
Entropy at 298.15 K (vibrations below 60 cm^-1 counted as 60): 459.7 J/(mol K)
Rotational constants (GHz): 1.268, 0.344, 0.271

O=C(O)c1ccc2ccc(O)cc2n1, C10H7NO3

Vibrational wavenumbers, cm⁻¹: 73, 92, 135, 152, 250, 298, 303, 333, 394, 423, 431, 461, 482, 550, 573, 601, 641, 663, 722, 744, 763, 792, 797, 798, 839, 866, 878, 972, 980, 986, 1003, 1120, 1148, 1153, 1187, 1226, 1246, 1265, 1315, 1336, 1389, 1415, 1432, 1484, 1501, 1567, 1624, 1641, 1676, 1835, 3186, 3187, 3188, 3214, 3232, 3607, 3834
Zero-point energy: 407 kJ/mol
Entropy at 298.15 K (vibrations below 60 cm^-1 counted as 60): 424.4 J/(mol K)
Rotational constants (GHz): 1.747, 0.408, 0.331